Enthalpies of homolysis of Cc1csc(N(C)C)n1 (computed, gas phase, 298.15 K, ±0.02 eV):

| bond | radicals formed | enthalpy of homolysis (eV) |
| --- | --- | --- |
| C-H | Cc1[c]sc(N(C)C)n1 + [H] (hydrogen atom) | 5.137 |
| C-C | [CH3] (methyl radical) + CN(C)c1n[c]cs1 | 4.612 |
| C-N | Cc1cs[c]n1 + C[N]C | 4.303 |
| C-H | [CH2]N(C)c1nc(C)cs1 + [H] (hydrogen atom) | 3.953 |
| C-H | [CH2]c1csc(N(C)C)n1 + [H] (hydrogen atom) | 3.876 |
| C-N | C[N]c1nc(C)cs1 + [CH3] (methyl radical) | 2.997 |